Computed bond dissociation enthalpies of C=Cc1cccc(C2CC2)n1 (isolated molecules, 298.15 K, ±2 kJ/mol)

bond: radicals formed; bond dissociation enthalpy (kJ/mol)
C-C: [CH]=C (vinyl radical) + [c]1cccc(C2CC2)n1; 478
C-C: C=Cc1ccc[c]n1 + [CH]1CC1; 462
C-H: [CH]=Cc1cccc(C2CC2)n1 + [H] (hydrogen atom); 467
C-H: C=[C]c1cccc(C2CC2)n1 + [H] (hydrogen atom); 445
C-H: C=Cc1[c]ccc(C2CC2)n1 + [H] (hydrogen atom); 475
C-H: C=Cc1c[c]cc(C2CC2)n1 + [H] (hydrogen atom); 468
C-H: C=Cc1cc[c]c(C2CC2)n1 + [H] (hydrogen atom); 474
C-H: C=Cc1cccc([C]2CC2)n1 + [H] (hydrogen atom); 425
C-H: C=Cc1cccc(C2[CH]C2)n1 + [H] (hydrogen atom); 456